**Computed heats of reaction (isolated molecules, 298.15 K, ±0.03 eV)**

reaction	type	heat of reaction (eV)
Cc1cccc(NC(=O)CS(C)(=O)=O)c1 + water, O = CS(=O)(=O)CC(=O)O + Cc1cccc(N)c1	hydrolysis of the C(=O)-N bond	0.284
ClCC1C=N1 + chlorine, ClCl = ClCC1(Cl)C=N1 + hydrogen chloride, Cl	chlorination of a saturated carbon	-1.304
CSCC=NCSC + hydrogen, [H][H] = CSCCNCSC	hydrogenation of the C=N bond	-0.880
Cc1ccc(C(O)CC=O)cc1 + hydrogen, [H][H] = Cc1ccc(C(O)CCO)cc1	hydrogenation of the C=O bond	-0.750
CN(CC(=O)O)C(=O)CBr + chlorine, ClCl = O=C(O)CN(CCl)C(=O)CBr + hydrogen chloride, Cl	chlorination of a saturated carbon	-1.288
CC1CCCC1NC(=O)c1cnnnc1 + methane, C = CC1CCCC1NC=O + Cc1cnnnc1	exchange of groups with methane	0.230
OCCc1ncco1 + methane, C = ethanol, CCO + Cc1ncco1	exchange of groups with methane	0.213
CC(O)C(=O)OCC(=O)O + chlorine, ClCl = O=C(O)COC(=O)C(O)CCl + hydrogen chloride, Cl	chlorination of a saturated carbon	-1.170
CSC1CCC(N)CC1O + chlorine, ClCl = NC1CCC(SCCl)C(O)C1 + hydrogen chloride, Cl	chlorination of a saturated carbon	-1.151
CC(CN)CN(C)C + chlorine, ClCl = CC(CN(C)C)C(N)Cl + hydrogen chloride, Cl	chlorination of a saturated carbon	-1.527
CC(CC[N+](=O)[O-])O[N+](=O)[O-] + water, O = CC(O)CC[N+](=O)[O-] + nitric acid, O[N+](=O)[O-]	hydrolysis of the nitrate	0.183
C1CSC2CCNC2C1 + chlorine, ClCl = ClC12CCNC1CCCS2 + hydrogen chloride, Cl	chlorination of a saturated carbon	-1.404